**Calculated conformers of CSC[C@](O)(C#N)CCl (gas phase, atoms numbered as in the SMILES, hydrogens last, from a machine-learned potential, ±0.4 kJ/mol)**

conformer: shape | ΔE (kJ/mol)
1: C1-S2-C3-C4 89°; S2-C3-C4-O5 50°; C3-C4-O5-H15 -47°; C3-C4-C8-Cl9 61° | 0.00
2: C1-S2-C3-C4 84°; S2-C3-C4-O5 47°; C3-C4-O5-H15 -40°; C3-C4-C8-Cl9 -59° | 3.08
3: C1-S2-C3-C4 -92°; S2-C3-C4-O5 179°; C3-C4-O5-H15 171°; C3-C4-C8-Cl9 -174° | 3.11
4: C1-S2-C3-C4 83°; S2-C3-C4-O5 -63°; C3-C4-O5-H15 173°; C3-C4-C8-Cl9 -176° | 4.42
5: C1-S2-C3-C4 -92°; S2-C3-C4-O5 178°; C3-C4-O5-H15 76°; C3-C4-C8-Cl9 -65° | 5.94